Calculated bonds broken and formed (gas phase, 298.15 K, bond dissociation enthalpies in kJ/mol, ±2 kJ/mol)

CN(Cc1ccc(N)cc1)N=O + N -> CN(CN)N=O + Nc1ccccc1
Broken: C-C in CN(Cc1ccc(N)cc1)N=O 392, N-H in N 449
Formed: C-N in CN(CN)N=O 326, C-H in Nc1ccccc1 475
ΔH = 841 - 801 = 40 kJ/mol

Cc1ccc(CN(C)N=O)cc1 + BrBr -> Cc1ccc(Br)cc1 + CN(CBr)N=O
Broken: C-C in Cc1ccc(CN(C)N=O)cc1 389, Br-Br in BrBr 192
Formed: C-Br in Cc1ccc(Br)cc1 345, C-Br in CN(CBr)N=O 249
ΔH = 581 - 594 = -13 kJ/mol